Conformers (computed, gas phase, atoms numbered as in the SMILES, hydrogens last, ±0.1 kcal/mol):

Cc1cc(C(=O)N[C@]23CCC[C@@H]2CCCO3)nc(C(C)C)c1

conformer: shape | ΔE (kcal/mol)
- 1: C3-C4-C5-O6 2°; C4-C5-N7-C8 -173°; C5-N7-C8-C9 -60°; N17-C18-C19-C20 -65°; N7 on C8 axial; C9 on C8 equatorial; C11 on C12 equatorial; hydrogen bond N7-H···N17 2.11 Å | 0.00
- 2: C3-C4-C5-O6 -1°; C4-C5-N7-C8 -176°; C5-N7-C8-C9 -61°; N17-C18-C19-C20 -61°; N7 on C8 axial; C9 on C8 equatorial; C11 on C12 equatorial; hydrogen bond N7-H···N17 2.11 Å | 0.02
- 3: C3-C4-C5-O6 -1°; C4-C5-N7-C8 -176°; C5-N7-C8-C9 -61°; N17-C18-C19-C20 117°; N7 on C8 axial; C9 on C8 equatorial; C11 on C12 equatorial; hydrogen bond N7-H···N17 2.12 Å | 1.00
- 4: C3-C4-C5-O6 -1°; C4-C5-N7-C8 -177°; C5-N7-C8-C9 100°; N17-C18-C19-C20 -64°; N7 on C8 axial; C9 on C8 equatorial; C11 on C12 equatorial; hydrogen bond N7-H···N17 2.08 Å | 2.80
- 5: C3-C4-C5-O6 0°; C4-C5-N7-C8 -178°; C5-N7-C8-C9 106°; N17-C18-C19-C20 162°; N7 on C8 axial; C9 on C8 equatorial; C11 on C12 equatorial; hydrogen bond N7-H···N17 2.08 Å | 3.50

Nc1ccc([C@H]2CC[C@H](B(O)O)C2=O)cc1

- 1: H17-N1-C2-C3 -156°; C4-C5-C6-C7 -5°; C8-C9-B10-O11 -153°; C9-B10-O11-H27 5°; C9-B10-O12-H28 179°; hydrogen bond O11-H···O14 1.97 Å | 0.00
- 2: H17-N1-C2-C3 27°; C4-C5-C6-C7 -2°; C8-C9-B10-O11 29°; C9-B10-O11-H27 179°; C9-B10-O12-H28 4°; hydrogen bond O12-H···O14 1.96 Å | 0.07
- 3: H17-N1-C2-C3 -156°; C4-C5-C6-C7 179°; C8-C9-B10-O11 -153°; C9-B10-O11-H27 4°; C9-B10-O12-H28 -1°; hydrogen bond O11-H···O14 1.98 Å | 2.88
- 4: H17-N1-C2-C3 -156°; C4-C5-C6-C7 -119°; C8-C9-B10-O11 -155°; C9-B10-O11-H27 5°; C9-B10-O12-H28 -1°; hydrogen bond O11-H···O14 2.00 Å | 3.85
- 5: H17-N1-C2-C3 -156°; C4-C5-C6-C7 -70°; C8-C9-B10-O11 134°; C9-B10-O11-H27 176°; C9-B10-O12-H28 -177° | 7.43